# Calculated enthalpies of homolysis of CC(C)CO[SiH2]Br (gas phase, 298.15 K, ±0.019 eV)

bond: radicals formed; enthalpy of homolysis (eV)
C-C: methyl radical, [CH3] + C[CH]CO[SiH2]Br; 3.900
C-C: isopropyl radical, C[CH]C + [CH2]O[SiH2]Br; 3.799
C-O: [CH2]C(C)C + [O][SiH2]Br; 4.298
O-Si: CC(C)C[O] + [SiH2]Br; 5.049
Br-Si: CC(C)CO[SiH2] + bromine atom, [Br]; 4.282
C-H: [CH2]C(C)CO[SiH2]Br + hydrogen atom, [H]; 4.415
C-H: C[C](C)CO[SiH2]Br + hydrogen atom, [H]; 4.245
C-H: CC(C)[CH]O[SiH2]Br + hydrogen atom, [H]; 4.197
Si-H: CC(C)CO[SiH]Br + hydrogen atom, [H]; 3.995